Conformers, computed (isolated molecules, atoms numbered as in the SMILES, hydrogens last, ±0.1 kcal/mol):

O=C(CCCl)C[C@H](O)Cc1ccccc1

| conformer | shape | energy above the lowest (kcal/mol) |
| --- | --- | --- |
| 1 | O1-C2-C3-C4 -23°; C2-C3-C4-Cl5 -72°; O1-C2-C6-C7 -19°; C2-C6-C7-O8 64°; C6-C7-O8-H23 -58°; hydrogen bond O8-H···O1 2.11 Å | 0.00 |
| 2 | O1-C2-C3-C4 -55°; C2-C3-C4-Cl5 -66°; O1-C2-C6-C7 4°; C2-C6-C7-O8 -60°; C6-C7-O8-H23 63°; hydrogen bond O8-H···O1 2.11 Å | 0.00 |
| 3 | O1-C2-C3-C4 3°; C2-C3-C4-Cl5 -179°; O1-C2-C6-C7 -75°; C2-C6-C7-O8 -61°; C6-C7-O8-H23 -178° | 0.31 |
| 4 | O1-C2-C3-C4 -5°; C2-C3-C4-Cl5 -180°; O1-C2-C6-C7 80°; C2-C6-C7-O8 56°; C6-C7-O8-H23 -177° | 1.30 |
| 5 | O1-C2-C3-C4 15°; C2-C3-C4-Cl5 72°; O1-C2-C6-C7 -91°; C2-C6-C7-O8 -70°; C6-C7-O8-H23 180° | 1.48 |

O=C(CCF)C[C@H](O)Cc1ccccc1

| conformer | shape | energy above the lowest (kcal/mol) |
| --- | --- | --- |
| 1 | O1-C2-C3-C4 29°; C2-C3-C4-F5 70°; O1-C2-C6-C7 11°; C2-C6-C7-O8 -62°; C6-C7-O8-H23 60°; hydrogen bond O8-H···O1 2.07 Å | 0.00 |
| 2 | O1-C2-C3-C4 7°; C2-C3-C4-F5 177°; O1-C2-C6-C7 -37°; C2-C6-C7-O8 52°; C6-C7-O8-H23 -39°; hydrogen bond O8-H···O1 1.90 Å | 0.09 |
| 3 | O1-C2-C3-C4 -72°; C2-C3-C4-F5 -63°; O1-C2-C6-C7 3°; C2-C6-C7-O8 -61°; C6-C7-O8-H23 66°; hydrogen bond O8-H···O1 2.14 Å | 0.37 |
| 4 | O1-C2-C3-C4 7°; C2-C3-C4-F5 -180°; O1-C2-C6-C7 9°; C2-C6-C7-O8 -62°; C6-C7-O8-H23 65°; hydrogen bond O8-H···O1 2.09 Å | 0.45 |
| 5 | O1-C2-C3-C4 102°; C2-C3-C4-F5 73°; O1-C2-C6-C7 -8°; C2-C6-C7-O8 62°; C6-C7-O8-H23 -63°; hydrogen bond O8-H···O1 2.16 Å | 1.01 |

O=C(CCF)C[C@H](O)[SiH3]

| conformer | shape | energy above the lowest (kcal/mol) |
| --- | --- | --- |
| 1 | O1-C2-C3-C4 -68°; C2-C3-C4-F5 -63°; O1-C2-C6-C7 1°; C2-C6-C7-O8 -61°; C6-C7-O8-H17 66°; hydrogen bond O8-H···O1 2.15 Å | 0.00 |
| 2 | O1-C2-C3-C4 -1°; C2-C3-C4-F5 -180°; O1-C2-C6-C7 2°; C2-C6-C7-O8 -61°; C6-C7-O8-H17 66°; hydrogen bond O8-H···O1 2.14 Å | 0.10 |
| 3 | O1-C2-C3-C4 30°; C2-C3-C4-F5 70°; O1-C2-C6-C7 8°; C2-C6-C7-O8 -62°; C6-C7-O8-H17 63°; hydrogen bond O8-H···O1 2.11 Å | 0.19 |
| 4 | O1-C2-C3-C4 -8°; C2-C3-C4-F5 -179°; O1-C2-C6-C7 -13°; C2-C6-C7-O8 63°; C6-C7-O8-H17 -62°; hydrogen bond O8-H···O1 2.11 Å | 1.45 |

O=C(CCF)C[C@H](O)c1ccc(F)cc1

| conformer | shape | energy above the lowest (kcal/mol) |
| --- | --- | --- |
| 1 | O1-C2-C3-C4 -73°; C2-C3-C4-F5 -63°; O1-C2-C6-C7 6°; C2-C6-C7-O8 -61°; C6-C7-O8-H23 63°; hydrogen bond O8-H···O1 2.08 Å | 0.00 |
| 2 | O1-C2-C3-C4 -67°; C2-C3-C4-F5 -63°; O1-C2-C6-C7 4°; C2-C6-C7-O8 -60°; C6-C7-O8-H23 63°; hydrogen bond O8-H···O1 2.09 Å | 0.04 |
| 3 | O1-C2-C3-C4 4°; C2-C3-C4-F5 -179°; O1-C2-C6-C7 10°; C2-C6-C7-O8 -62°; C6-C7-O8-H23 62°; hydrogen bond O8-H···O1 2.07 Å | 0.21 |
| 4 | O1-C2-C3-C4 2°; C2-C3-C4-F5 -180°; O1-C2-C6-C7 -62°; C2-C6-C7-O8 66°; C6-C7-O8-H23 -36°; hydrogen bond O8-H···O1 2.00 Å | 0.82 |
| 5 | O1-C2-C3-C4 109°; C2-C3-C4-F5 77°; O1-C2-C6-C7 -38°; C2-C6-C7-O8 66°; C6-C7-O8-H23 -48°; hydrogen bond O8-H···O1 1.98 Å | 1.23 |

O=C(CCF)C[C@H](O)c1ccccc1

| conformer | shape | energy above the lowest (kcal/mol) |
| --- | --- | --- |
| 1 | O1-C2-C3-C4 -67°; C2-C3-C4-F5 -64°; O1-C2-C6-C7 4°; C2-C6-C7-O8 -61°; C6-C7-O8-H22 64°; hydrogen bond O8-H···O1 2.09 Å | 0.00 |
| 2 | O1-C2-C3-C4 5°; C2-C3-C4-F5 179°; O1-C2-C6-C7 9°; C2-C6-C7-O8 -62°; C6-C7-O8-H22 62°; hydrogen bond O8-H···O1 2.06 Å | 0.11 |
| 3 | O1-C2-C3-C4 2°; C2-C3-C4-F5 -179°; O1-C2-C6-C7 -63°; C2-C6-C7-O8 67°; C6-C7-O8-H22 -36°; hydrogen bond O8-H···O1 2.01 Å | 0.40 |
| 4 | O1-C2-C3-C4 3°; C2-C3-C4-F5 -180°; O1-C2-C6-C7 -71°; C2-C6-C7-O8 -61°; C6-C7-O8-H22 179° | 1.18 |
| 5 | O1-C2-C3-C4 99°; C2-C3-C4-F5 74°; O1-C2-C6-C7 -24°; C2-C6-C7-O8 65°; C6-C7-O8-H22 -57°; hydrogen bond O8-H···O1 2.02 Å | 1.30 |

O=C(CCO)C[C@H](O)C1CC1

| conformer | shape | energy above the lowest (kcal/mol) |
| --- | --- | --- |
| 1 | O1-C2-C3-C4 5°; C2-C3-C4-O5 -63°; C3-C4-O5-H16 65°; O1-C2-C6-C7 -74°; C2-C6-C7-O8 -61°; hydrogen bond O5-H···O1 2.15 Å | 0.00 |
| 2 | O1-C2-C3-C4 -8°; C2-C3-C4-O5 65°; C3-C4-O5-H16 -66°; O1-C2-C6-C7 -16°; C2-C6-C7-O8 62°; hydrogen bond O5-H···O1 2.17 Å; hydrogen bond O8-H···O1 2.09 Å | 0.22 |
| 3 | O1-C2-C3-C4 1°; C2-C3-C4-O5 62°; C3-C4-O5-H16 -68°; O1-C2-C6-C7 26°; C2-C6-C7-O8 -166°; hydrogen bond O5-H···O1 2.19 Å | 0.98 |
| 4 | O1-C2-C3-C4 -70°; C2-C3-C4-O5 -63°; C3-C4-O5-H16 174°; O1-C2-C6-C7 6°; C2-C6-C7-O8 -60°; hydrogen bond O8-H···O1 2.07 Å | 1.29 |
| 5 | O1-C2-C3-C4 12°; C2-C3-C4-O5 -64°; C3-C4-O5-H16 63°; O1-C2-C6-C7 -103°; C2-C6-C7-O8 -180°; hydrogen bond O5-H···O1 2.11 Å | 1.66 |